# Calculated isomers (gas phase, 298.15 K)

## C14H16N4O3 (±0.013 eV)

isomer: enthalpy above the lowest of these (eV)
C#CC[C@@H](CC(=O)N[C@@H]1[C@H](C#C)CO[C@H]1C)c1nnon1: 0.000
C#CC[C@@H](CC(=O)N[C@H]1[C@@H](C#C)CO[C@@H]1C)c1nnon1: 0.014
C#CC[C@@H](CC(=O)N[C@H]1[C@H](C#C)CO[C@H]1C)c1nnon1: 0.032
C#CC[C@@H](CC(=O)N[C@@H]1[C@@H](C#C)CO[C@@H]1C)c1nnon1: 0.081

## C5H6ClNO3 (±0.009 eV)

O=C1NC(=O)[C@H](CCl)[C@@H]1O: 0.056
O=C1NC(=O)[C@@H](CCl)[C@@H]1O: 0.000

## C9H12O3 (±0.01 eV)

C=CCCC(=O)/C=C(\O)[C@@H]1CO1: 0.000
C=CCCC(=O)/C=C(/O)[C@@H]1CO1: 0.254

## C12H23NO3 (±0.03 eV)

CO[C@@H]1C[C@@H](C(C)(C)CC(C)=O)[C@H](NO)C1: 2.009
CC(=O)N[C@@H]1CCCO[C@@H]([C@H](C)O)[C@H](C)C1: 0.000

## C8H12FNOSi (±0.02 eV)

NCCO[SiH2]c1ccc(F)cc1: 0.161
NC[SiH2]OCc1ccc(F)cc1: 0.336
Nc1ccc([SiH2]OCCF)cc1: 0.000
Nc1ccc(CO[SiH2]CF)cc1: 0.264
N[C@@](O)(C[SiH3])c1ccc(F)cc1: 1.006

## C10H17NS (±0.01 eV)

C1CC[C@@H]2N[C@@H]3CSC[C@@H]3[C@@H]2C1: 0.186
C1CC[C@@H]2N[C@@H]3CSC[C@H]3[C@H]2C1: 0.584
C1CC[C@@H]2N[C@H]3CSC[C@@H]3[C@@H]2C1: 0.366
C1CC[C@@H]2N[C@@H]3CSC[C@@H]3[C@H]2C1: 0.000